Conformers, computed (isolated molecules, atoms numbered as in the SMILES, hydrogens last, machine-learned potential, ±0.4 kJ/mol):

**CN(C)CN(C=O)CCCl**

{"conformer": "1", "shape": "C1-N2-C4-N5 69°; N2-C4-N5-C6 -111°; C4-N5-C6-O7 179°; C4-N5-C8-C9 106°; N5-C8-C9-Cl10 -65°", "delta_e_kj_per_mol": 0.0}
{"conformer": "2", "shape": "C1-N2-C4-N5 -72°; N2-C4-N5-C6 110°; C4-N5-C6-O7 -177°; C4-N5-C8-C9 98°; N5-C8-C9-Cl10 -179°", "delta_e_kj_per_mol": 2.9}
{"conformer": "3", "shape": "C1-N2-C4-N5 170°; N2-C4-N5-C6 108°; C4-N5-C6-O7 -2°; C4-N5-C8-C9 81°; N5-C8-C9-Cl10 66°", "delta_e_kj_per_mol": 4.3}
{"conformer": "4", "shape": "C1-N2-C4-N5 -168°; N2-C4-N5-C6 -113°; C4-N5-C6-O7 -178°; C4-N5-C8-C9 98°; N5-C8-C9-Cl10 -177°", "delta_e_kj_per_mol": 5.2}
{"conformer": "5", "shape": "C1-N2-C4-N5 65°; N2-C4-N5-C6 -94°; C4-N5-C6-O7 -179°; C4-N5-C8-C9 99°; N5-C8-C9-Cl10 -177°", "delta_e_kj_per_mol": 9.3}

**CN(C)CN(C=O)CP(C)C**

{"conformer": "1", "shape": "C1-N2-C4-N5 70°; N2-C4-N5-C6 -111°; C4-N5-C6-O7 179°; C4-N5-C8-P9 80°; N5-C8-P9-C10 -179°", "delta_e_kj_per_mol": 0.0}
{"conformer": "2", "shape": "C1-N2-C4-N5 167°; N2-C4-N5-C6 110°; C4-N5-C6-O7 -175°; C4-N5-C8-P9 103°; N5-C8-P9-C10 117°", "delta_e_kj_per_mol": 4.9}
{"conformer": "3", "shape": "C1-N2-C4-N5 165°; N2-C4-N5-C6 110°; C4-N5-C6-O7 1°; C4-N5-C8-P9 -76°; N5-C8-P9-C10 -77°", "delta_e_kj_per_mol": 5.4}
{"conformer": "4", "shape": "C1-N2-C4-N5 -63°; N2-C4-N5-C6 -93°; C4-N5-C6-O7 -179°; C4-N5-C8-P9 76°; N5-C8-P9-C10 79°", "delta_e_kj_per_mol": 6.8}
{"conformer": "5", "shape": "C1-N2-C4-N5 168°; N2-C4-N5-C6 106°; C4-N5-C6-O7 6°; C4-N5-C8-P9 -97°; N5-C8-P9-C10 -55°", "delta_e_kj_per_mol": 9.4}

**CN(C)CN(C=O)CS(C)(=O)=O**

{"conformer": "1", "shape": "C1-N2-C4-N5 -72°; N2-C4-N5-C6 113°; C4-N5-C6-O7 180°; C4-N5-C8-S9 -86°; N5-C8-S9-C10 -67°", "delta_e_kj_per_mol": 0.0}
{"conformer": "2", "shape": "C1-N2-C4-N5 65°; N2-C4-N5-C6 92°; C4-N5-C6-O7 178°; C4-N5-C8-S9 -83°; N5-C8-S9-C10 -68°", "delta_e_kj_per_mol": 7.2}
{"conformer": "3", "shape": "C1-N2-C4-N5 162°; N2-C4-N5-C6 111°; C4-N5-C6-O7 4°; C4-N5-C8-S9 -83°; N5-C8-S9-C10 -62°", "delta_e_kj_per_mol": 13.3}
{"conformer": "4", "shape": "C1-N2-C4-N5 -163°; N2-C4-N5-C6 45°; C4-N5-C6-O7 176°; C4-N5-C8-S9 92°; N5-C8-S9-C10 65°", "delta_e_kj_per_mol": 13.8}

**CN(C)CN(C=O)Cc1ccc(C(F)(F)F)cc1**

{"conformer": "1", "shape": "C1-N2-C4-N5 -69°; N2-C4-N5-C6 118°; C4-N5-C6-O7 175°; C4-N5-C8-C9 -76°; N5-C8-C9-C10 113°", "delta_e_kj_per_mol": 0.0}
{"conformer": "2", "shape": "C1-N2-C4-N5 -66°; N2-C4-N5-C6 119°; C4-N5-C6-O7 179°; C4-N5-C8-C9 94°; N5-C8-C9-C10 -102°", "delta_e_kj_per_mol": 1.2}
{"conformer": "3", "shape": "C1-N2-C4-N5 171°; N2-C4-N5-C6 120°; C4-N5-C6-O7 179°; C4-N5-C8-C9 92°; N5-C8-C9-C10 74°", "delta_e_kj_per_mol": 1.3}
{"conformer": "4", "shape": "C1-N2-C4-N5 170°; N2-C4-N5-C6 120°; C4-N5-C6-O7 177°; C4-N5-C8-C9 99°; N5-C8-C9-C10 83°", "delta_e_kj_per_mol": 1.4}
{"conformer": "5", "shape": "C1-N2-C4-N5 72°; N2-C4-N5-C6 -116°; C4-N5-C6-O7 -1°; C4-N5-C8-C9 59°; N5-C8-C9-C10 -109°", "delta_e_kj_per_mol": 5.2}

**CN(C)CN(C=O)Cc1ccc(F)cc1**

{"conformer": "1", "shape": "C1-N2-C4-N5 69°; N2-C4-N5-C6 -121°; C4-N5-C6-O7 -174°; C4-N5-C8-C9 72°; N5-C8-C9-C10 -107°", "delta_e_kj_per_mol": 0.0}
{"conformer": "2", "shape": "C1-N2-C4-N5 66°; N2-C4-N5-C6 -119°; C4-N5-C6-O7 -179°; C4-N5-C8-C9 -95°; N5-C8-C9-C10 101°", "delta_e_kj_per_mol": 1.8}
{"conformer": "3", "shape": "C1-N2-C4-N5 72°; N2-C4-N5-C6 -115°; C4-N5-C6-O7 -1°; C4-N5-C8-C9 60°; N5-C8-C9-C10 66°", "delta_e_kj_per_mol": 4.5}

**CN(C)CN(C=O)Cc1cccs1**

{"conformer": "1", "shape": "C1-N2-C4-N5 -168°; N2-C4-N5-C6 -121°; C4-N5-C6-O7 -176°; C4-N5-C8-C9 67°; N5-C8-C9-C10 -102°", "delta_e_kj_per_mol": 0.0}
{"conformer": "2", "shape": "C1-N2-C4-N5 -167°; N2-C4-N5-C6 -125°; C4-N5-C6-O7 -172°; C4-N5-C8-C9 78°; N5-C8-C9-C10 77°", "delta_e_kj_per_mol": 0.3}
{"conformer": "3", "shape": "C1-N2-C4-N5 169°; N2-C4-N5-C6 119°; C4-N5-C6-O7 179°; C4-N5-C8-C9 99°; N5-C8-C9-C10 80°", "delta_e_kj_per_mol": 1.6}
{"conformer": "4", "shape": "C1-N2-C4-N5 170°; N2-C4-N5-C6 120°; C4-N5-C6-O7 180°; C4-N5-C8-C9 97°; N5-C8-C9-C10 -106°", "delta_e_kj_per_mol": 2.4}